Electron affinities of radicals (calculated, gas phase, 298.15 K, ±0.5 kcal/mol)

| radical | anion | electron affinity (kcal/mol) |
| --- | --- | --- |
| [CH2]C(=O)OC1CC1C#N | [CH2-]C(=O)OC1CC1C#N | 52.1 |
| CC(=O)OC1C[C]1C#N | CC(=O)OC1C[C-]1C#N | 54.8 |
| CC(C)(C)C1C[C]1C#N | CC(C)(C)C1C[C-]1C#N | 42.8 |
| CC(C)C1CC1[NH] | CC(C)C1CC1[NH-] | 17.3 |
| CC(C)C1CC1[O] | CC(C)C1CC1[O-] | 35.2 |